**Calculated effects of one substituent (isolated molecules, 298.15 K, ±2 kJ/mol)**

Bond dissociation enthalpy:

| substituent | molecule | product | bond dissociation enthalpy (kJ/mol) |
| --- | --- | --- | --- |
| methyl | CC(=O)CCNC(=O)C(C)N | CC(=O)CC[N]C(=O)C(C)N + [H] | 459.3 |
| H | CC(=O)CCNC(=O)CN | CC(=O)CC[N]C(=O)CN + [H] | 460.3 |
| 4-fluorophenyl | CC(=O)CCNC(=O)C(N)c1ccc(F)cc1 | CC(=O)CC[N]C(=O)C(N)c1ccc(F)cc1 + [H] | 461.5 |
| fluoro | CC(=O)CCNC(=O)C(N)F | CC(=O)CC[N]C(=O)C(N)F + [H] | 465.5 |
| vinyl | C=CC(N)C(=O)NCCC(C)=O | C=CC(N)C(=O)[N]CCC(C)=O + [H] | 465.7 |
| 2-furyl | CC(=O)CCNC(=O)C(N)c1ccco1 | CC(=O)CC[N]C(=O)C(N)c1ccco1 + [H] | 466.1 |
| propynyl | CC#CC(N)C(=O)NCCC(C)=O | CC#CC(N)C(=O)[N]CCC(C)=O + [H] | 469.0 |

| substituent | molecule | product | bond dissociation enthalpy (kJ/mol) |
| --- | --- | --- | --- |
| hydroxymethyl | COCCCCCCO | COCC[CH]CCCO + [H] | 403.5 |
| hydroxy | COCCCCCO | COCC[CH]CCO + [H] | 405.1 |
| acetyl | COCCCCCC(C)=O | COCC[CH]CCC(C)=O + [H] | 407.3 |
| amino | COCCCCCN | COCC[CH]CCN + [H] | 408.0 |
| aminomethyl | COCCCCCCN | COCC[CH]CCCN + [H] | 411.3 |
| methyl | CCCCCCOC | CCC[CH]CCOC + [H] | 411.9 |
| ethyl | CCCCCCCOC | CCCC[CH]CCOC + [H] | 412.4 |
| nitro | COCCCCC[N+](=O)[O-] | COCC[CH]CC[N+](=O)[O-] + [H] | 413.5 |
| cyclopropyl | COCCCCCC1CC1 | COCC[CH]CCC1CC1 + [H] | 414.4 |
| H | CCCCCOC | CC[CH]CCOC + [H] | 414.6 |
| formyl | COCCCCCC=O | COCC[CH]CCC=O + [H] | 414.6 |
| vinyl | C=CCCCCCOC | C=CCC[CH]CCOC + [H] | 414.6 |
| dimethylamino | COCCCCCN(C)C | COCC[CH]CCN(C)C + [H] | 414.7 |
| fluoro | COCCCCCF | COCC[CH]CCF + [H] | 415.0 |
| cyano | COCCCCCC#N | COCC[CH]CCC#N + [H] | 415.0 |
| methylthio | COCCCCCSC | COCC[CH]CCSC + [H] | 415.0 |
| methoxycarbonyl | COCCCCCC(=O)OC | COCC[CH]CCC(=O)OC + [H] | 415.1 |
| chloro | COCCCCCCl | COCC[CH]CCCl + [H] | 416.0 |
| methylsulfonyl | COCCCCCS(C)(=O)=O | COCC[CH]CCS(C)(=O)=O + [H] | 416.0 |
| methoxy | COCCCCCOC | COCC[CH]CCOC + [H] | 416.6 |

Proton affinity:

| substituent | molecule | product | proton affinity (kJ/mol) |
| --- | --- | --- | --- |
| nitro | NC(Cc1ccccc1)C[N+](=O)[O-] | [NH3+]C(Cc1ccccc1)C[N+](=O)[O-] | 921.0 |
| mercapto | NC(CS)Cc1ccccc1 | [NH3+]C(CS)Cc1ccccc1 | 942.2 |
| ethynyl | C#CCC(N)Cc1ccccc1 | C#CCC([NH3+])Cc1ccccc1 | 942.7 |
| methyl | CCC(N)Cc1ccccc1 | CCC([NH3+])Cc1ccccc1 | 949.2 |
| ethyl | CCCC(N)Cc1ccccc1 | CCCC([NH3+])Cc1ccccc1 | 950.7 |
| vinyl | C=CCC(N)Cc1ccccc1 | C=CCC([NH3+])Cc1ccccc1 | 952.0 |
| formyl | NC(CC=O)Cc1ccccc1 | [NH3+]C(CC=O)Cc1ccccc1 | 952.0 |
| carboxy | NC(CC(=O)O)Cc1ccccc1 | [NH3+]C(CC(=O)O)Cc1ccccc1 | 956.4 |
| cyclopropyl | NC(Cc1ccccc1)CC1CC1 | [NH3+]C(Cc1ccccc1)CC1CC1 | 958.4 |
| phenyl | NC(Cc1ccccc1)Cc1ccccc1 | [NH3+]C(Cc1ccccc1)Cc1ccccc1 | 958.7 |
| methoxy | COCC(N)Cc1ccccc1 | COCC([NH3+])Cc1ccccc1 | 959.6 |
| tert-butyl | CC(C)(C)CC(N)Cc1ccccc1 | CC(C)(C)CC([NH3+])Cc1ccccc1 | 961.1 |
| methoxycarbonyl | COC(=O)CC(N)Cc1ccccc1 | COC(=O)CC([NH3+])Cc1ccccc1 | 968.0 |
| acetoxy | CC(=O)OCC(N)Cc1ccccc1 | CC(=O)OCC([NH3+])Cc1ccccc1 | 969.2 |
| amino | NCC(N)Cc1ccccc1 | NCC([NH3+])Cc1ccccc1 | 975.0 |
| dimethylamino | CN(C)CC(N)Cc1ccccc1 | CN(C)CC([NH3+])Cc1ccccc1 | 976.8 |
| benzyl | NC(CCc1ccccc1)Cc1ccccc1 | [NH3+]C(CCc1ccccc1)Cc1ccccc1 | 979.9 |
| carbamoyl | NC(=O)CC(N)Cc1ccccc1 | NC(=O)CC([NH3+])Cc1ccccc1 | 981.0 |
| acetamido | CC(=O)NCC(N)Cc1ccccc1 | CC(=O)NCC([NH3+])Cc1ccccc1 | 992.8 |
| aminomethyl | NCCC(N)Cc1ccccc1 | NCCC([NH3+])Cc1ccccc1 | 1003.1 |